Enthalpies of isomers (calculated, gas phase, 298.15 K)

C11H10ClNO2 (±0.7 kcal/mol):

isomer	ΔH relative to the lowest isomer listed (kcal/mol)
N#CC[C@H](O)C(=O)Cc1ccc(Cl)cc1	0.0
N#CCC(=O)C[C@H](O)c1ccc(Cl)cc1	1.9
CC(=O)O/N=C/C=C/c1ccc(Cl)cc1	31.4
O=[N+]([O-])c1ccc(/C=C/C=C/CCl)cc1	72.4
O=[N+]([O-])c1ccc(C=C=CCCCl)cc1	86.4

C13H15N7O2S2 (±0.3 kcal/mol):

isomer	ΔH relative to the lowest isomer listed (kcal/mol)
C[C@H]1CN(C#CN2CSC[C@H]2S(N)(=O)=O)[C@H](C#N)c2ncnnc21	0.0
C[C@H]1CN(C#CN2CSC[C@@H]2S(N)(=O)=O)[C@@H](C#N)c2ncnnc21	0.2
C[C@H]1CN(C#CN2CSC[C@@H]2S(N)(=O)=O)[C@H](C#N)c2ncnnc21	2.4
C[C@H]1CN(C#CN2CSC[C@H]2S(N)(=O)=O)[C@@H](C#N)c2ncnnc21	2.7

C13H19N7O3S (±0.3 kcal/mol):

isomer	ΔH relative to the lowest isomer listed (kcal/mol)
C[C@]1(CCO)CNCS[C@H]1OCc1ncc(/N=N/c2nnco2)[nH]1	0.0
C[C@]1(CCO)CNCS[C@@H]1OCc1ncc(/N=N/c2nnco2)[nH]1	4.3
C[C@]1(CCO)CNCS[C@@H]1OCc1ncc(/N=N\c2nnco2)[nH]1	11.1

C7H12ClNO3 (±0.2 kcal/mol):

isomer	ΔH relative to the lowest isomer listed (kcal/mol)
O=[N+]([O-])[C@H]1CC[C@H](Cl)[C@@H]1CCO	0.0
O=[N+]([O-])[C@H]1CC[C@@H](Cl)[C@@H]1CCO	0.8
O=[N+]([O-])[C@H]1CC[C@H](Cl)[C@H]1CCO	1.1
O=[N+]([O-])[C@H]1CC[C@@H](Cl)[C@H]1CCO	2.7

C4H8NO5P (±0.5 kcal/mol):

isomer	ΔH relative to the lowest isomer listed (kcal/mol)
CC(=O)N/C=C\OP(=O)(O)O	0.0
N#CC[C@H](O)COP(=O)(O)O	0.9
N#CC[C@H](CO)OP(=O)(O)O	6.7
CP(C)CC(=O)OO[N+](=O)[O-]	224.6

C12H12ClNO (±0.7 kcal/mol):

isomer	ΔH relative to the lowest isomer listed (kcal/mol)
CCOc1ccc2c(Cl)cc(N)cc2c1	0.0
OCCc1ccc(-c2ccc(Cl)cc2)[nH]1	5.2
COc1ccc(-c2ccc(CCl)[nH]2)cc1	14.2
CN(C)c1ccc(-c2ccc(Cl)cc2)o1	22.9
C=C/C=C(/C(=O)CCl)c1ccc(N)cc1	26.4
CC(C)c1cc(-c2ccc(Cl)cc2)on1	28.3
O=C1N[C@H](C2CC2)[C@@H]1c1ccc(Cl)cc1	28.5
CC(C)c1cc(-c2ccc(Cl)cc2)no1	28.7

C3H6F2N2 (±0.17 kcal/mol):

isomer	ΔH relative to the lowest isomer listed (kcal/mol)
N[N@]1C[C@H]1C(F)F	0.0
N[N@]1C[C@@H]1C(F)F	1.9

C14H21FN4O (±0.3 kcal/mol):

isomer	ΔH relative to the lowest isomer listed (kcal/mol)
C=C[C@H]1C[C@H]2CCN[C@@H](C[C@H](F)Cn3nccn3)[C@H]2O1	0.0
C=C[C@H]1C[C@H]2CCN[C@@H](C[C@H](F)Cn3nccn3)[C@@H]2O1	1.9
C=C[C@H]1C[C@H]2CCN[C@H](C[C@@H](F)Cn3nccn3)[C@H]2O1	2.1
C=C[C@H]1C[C@H]2CCN[C@H](C[C@H](F)Cn3nccn3)[C@@H]2O1	6.0